Distorted molecules: calculated positions (Å), relaxed positions (Å), forces (meV/Å, ±9) and work on the way back, half of force times distance (meV); atoms in the order of the SMILES, hydrogens last

CC(C)/C=C/OP(=O)(O)O

C1: at (-2.691, 1.207, 0.140); relaxed (-2.741, 1.084, 0.049); force (-230, -9369, -13409); work (1192)
C2: at (-1.598, -0.100, -0.303); relaxed (-1.790, -0.098, -0.123); force (-3832, 3004, 15969); work (1808)
C3: at (-2.256, -1.290, 0.545); relaxed (-2.353, -1.344, 0.556); force (-2228, -280, -941); work (110)
C4: at (-0.381, 0.275, 0.592); relaxed (-0.436, 0.229, 0.430); force (2284, -1368, -12614); work (990)
C5: at (0.711, 0.366, -0.329); relaxed (0.658, 0.273, -0.315); force (-3513, 752, 9058); work (122)
O6: at (1.875, 0.711, 0.295); relaxed (1.880, 0.627, 0.250); force (2235, 746, -120); work (-23)
P7: at (3.206, 0.267, -0.411); relaxed (3.212, 0.118, -0.422); force (-1594, -5945, -345); work (440)
O8: at (3.102, 0.200, -1.852); relaxed (3.253, 0.150, -1.876); force (400, 1260, -906); work (10)
O9: at (3.348, -1.287, 0.122); relaxed (3.401, -1.305, 0.232); force (-4078, 6258, 4351); work (75)
O10: at (4.379, 0.925, 0.306); relaxed (4.297, 0.982, 0.323); force (785, 4161, -1182); work (76)
H11: at (-3.842, 0.794, -0.473); relaxed (-3.725, 0.847, -0.355); force (3296, 1474, 1523); work (322)
H12: at (-2.359, 1.972, -0.335); relaxed (-2.364, 1.971, -0.456); force (1793, 5193, -2696); work (156)
H13: at (-2.993, 1.292, 0.965); relaxed (-2.862, 1.322, 1.108); force (-3295, 908, 12289); work (676)
H14: at (-1.616, -0.273, -1.203); relaxed (-1.679, -0.303, -1.191); force (663, -1296, -9258); work (-57)
H15: at (-2.238, -1.052, 1.677); relaxed (-2.458, -1.176, 1.629); force (-520, -255, -1948); work (120)
H16: at (-3.387, -1.667, 0.111); relaxed (-3.338, -1.588, 0.157); force (2908, 1455, 1485); work (163)
H17: at (-1.672, -2.181, 0.429); relaxed (-1.699, -2.202, 0.411); force (531, -555, -29); work (-1)
H18: at (-0.479, 0.382, 1.554); relaxed (-0.356, 0.445, 1.491); force (-97, 745, 4954); work (-139)
H19: at (0.682, 0.136, -1.292); relaxed (0.690, 0.082, -1.380); force (78, -726, -3893); work (191)
H20: at (3.807, -1.854, -0.340); relaxed (3.894, -1.891, -0.347); force (3744, -4170, -4077); work (254)
H21: at (4.401, 1.826, -0.219); relaxed (4.516, 1.776, -0.171); force (669, -1992, 1794); work (131)

Sum of the work: 6617 meV. Energy above the relaxed shape: 6707 meV

C#CC[C@H]1C(=O)OC[C@H]1CO

C1: at (2.749, -2.000, 0.378); relaxed (2.749, -2.000, 0.378); force (-20, -33, 32); work (0)
C2: at (1.729, -1.576, 0.862); relaxed (1.729, -1.576, 0.862); force (959, 63, -715); work (0)
C3: at (0.521, -0.976, 1.327); relaxed (0.480, -1.045, 1.400); force (-2028, -2952, 2962); work (252)
C4: at (-0.552, -0.811, 0.301); relaxed (-0.552, -0.811, 0.301); force (21, 498, -822); work (0)
C5: at (-1.856, -0.268, 0.862); relaxed (-1.856, -0.268, 0.862); force (31, 55, 125); work (0)
O6: at (-2.327, -0.471, 1.943); relaxed (-2.327, -0.471, 1.943); force (10, -10, -24); work (0)
O7: at (-2.445, 0.523, -0.061); relaxed (-2.445, 0.523, -0.061); force (47, -57, 9); work (0)
C8: at (-1.633, 0.573, -1.254); relaxed (-1.633, 0.573, -1.254); force (21, 44, -83); work (0)
C9: at (-0.225, 0.188, -0.807); relaxed (-0.225, 0.188, -0.807); force (-280, 61, -203); work (0)
C10: at (0.537, 1.399, -0.304); relaxed (0.537, 1.399, -0.304); force (0, 7, -30); work (0)
O11: at (0.682, 2.282, -1.408); relaxed (0.682, 2.282, -1.408); force (-10, -13, 15); work (0)
H12: at (3.650, -2.381, -0.033); relaxed (3.650, -2.381, -0.033); force (0, -52, 33); work (0)
H13: at (0.059, -1.735, 2.130); relaxed (0.059, -1.735, 2.130); force (894, 1477, -1493); work (0)
H14: at (0.676, -0.115, 1.936); relaxed (0.676, -0.115, 1.936); force (276, 894, 123); work (0)
H15: at (-0.794, -1.773, -0.161); relaxed (-0.794, -1.773, -0.161); force (84, -3, 78); work (0)
H16: at (-2.038, -0.137, -1.975); relaxed (-2.038, -0.137, -1.975); force (-1, 6, 9); work (0)
H17: at (-1.694, 1.580, -1.653); relaxed (-1.694, 1.580, -1.653); force (-18, -1, -1); work (0)
H18: at (0.339, -0.263, -1.622); relaxed (0.339, -0.263, -1.622); force (3, -1, -12); work (0)
H19: at (1.514, 1.090, 0.074); relaxed (1.514, 1.090, 0.074); force (-1, 18, -6); work (0)
H20: at (-0.016, 1.883, 0.509); relaxed (-0.016, 1.883, 0.509); force (8, -5, 1); work (0)
H21: at (1.168, 3.055, -1.118); relaxed (1.168, 3.055, -1.118); force (5, 3, -1); work (0)

Sum of the work: 252 meV. Energy above the relaxed shape: 273 meV

NC[C@H](S)Cc1ccc(Cl)cc1

N1: at (-0.221, -2.845, 0.908); relaxed (-0.181, -2.692, 0.679); force (-3456, 8528, -10704); work (1809)
C2: at (-1.207, -1.589, 0.713); relaxed (-1.166, -1.614, 0.625); force (2042, -3698, -2106); work (181)
C3: at (-1.287, -0.989, -0.885); relaxed (-1.305, -1.074, -0.795); force (6553, -4446, 7876); work (484)
S4: at (-1.779, -2.249, -1.654); relaxed (-1.938, -2.345, -1.936); force (-8015, -5470, -5319); work (1650)
C5: at (0.035, -0.582, -1.222); relaxed (-0.013, -0.454, -1.337); force (-1928, 7219, -1835); work (614)
C6: at (0.261, 0.694, -0.388); relaxed (0.455, 0.705, -0.501); force (7241, -8171, 674); work (619)
C7: at (-0.205, 1.841, -0.529); relaxed (-0.142, 1.959, -0.628); force (-5269, 10795, -3131); work (626)
C8: at (0.221, 3.017, 0.184); relaxed (0.253, 3.029, 0.166); force (-260, 597, -47); work (0)
C9: at (1.339, 2.834, 1.078); relaxed (1.261, 2.838, 1.100); force (-5540, 5400, -3070); work (193)
Cl10: at (1.643, 4.215, 1.929); relaxed (1.761, 4.165, 2.096); force (1123, 1868, 1955); work (183)
C11: at (2.018, 1.755, 1.076); relaxed (1.877, 1.603, 1.247); force (378, -6505, -46); work (464)
C12: at (1.457, 0.669, 0.331); relaxed (1.468, 0.544, 0.444); force (1864, -2207, 2939); work (314)
H13: at (-0.535, -3.510, 0.368); relaxed (-0.587, -3.539, 0.304); force (-1749, -4817, -2313); work (189)
H14: at (0.011, -2.864, 1.718); relaxed (0.063, -2.889, 1.639); force (3306, -1353, 12075); work (-374)
H15: at (-0.791, -0.858, 1.236); relaxed (-0.814, -0.804, 1.266); force (1939, 3191, 2474); work (101)
H16: at (-2.130, -1.808, 1.162); relaxed (-2.156, -1.911, 0.979); force (-1647, -401, -93); work (51)
H17: at (-2.012, -0.431, -0.623); relaxed (-2.092, -0.316, -0.792); force (-4788, 5136, 377); work (455)
H18: at (-0.867, -3.004, -2.014); relaxed (-0.783, -3.011, -2.060); force (3289, -1294, -465); work (153)
H19: at (0.904, -1.194, -1.275); relaxed (0.756, -1.226, -1.358); force (-92, -787, -209); work (28)
H20: at (-0.398, -0.014, -2.156); relaxed (-0.190, -0.130, -2.364); force (2398, -1301, -1); work (325)
H21: at (-0.895, 2.074, -1.433); relaxed (-0.922, 2.107, -1.364); force (524, -501, 1786); work (46)
H22: at (-0.267, 4.145, 0.102); relaxed (-0.208, 4.000, 0.061); force (1242, -3451, -25); work (287)
H23: at (2.469, 1.443, 1.977); relaxed (2.663, 1.477, 1.976); force (1797, 19, 363); work (174)
H24: at (1.943, -0.341, 0.654); relaxed (1.937, -0.425, 0.555); force (-950, 1649, -1156); work (-9)

Sum of the work: 8564 meV. Energy above the relaxed shape: 8597 meV

COC[C@H](F)Br

C1: at (-0.756, -0.881, 1.289); relaxed (-0.801, -0.887, 1.295); force (-2238, -36, 602); work (52)
O2: at (-0.340, -1.135, -0.014); relaxed (-0.347, -1.120, -0.029); force (511, 831, -1182); work (13)
C3: at (-0.245, 0.050, -0.830); relaxed (-0.250, 0.037, -0.817); force (129, -796, 761); work (10)
C4: at (1.127, 0.690, -0.679); relaxed (1.109, 0.684, -0.677); force (-1707, 597, 799); work (14)
F5: at (1.271, 1.174, 0.604); relaxed (1.276, 1.197, 0.576); force (50, 57, -485); work (8)
Br6: at (1.257, 2.103, -1.963); relaxed (1.266, 2.127, -1.964); force (144, 400, -143); work (6)
H7: at (-1.755, -0.327, 1.271); relaxed (-1.755, -0.354, 1.285); force (1068, -573, 82); work (8)
H8: at (-0.077, -0.282, 1.882); relaxed (-0.079, -0.318, 1.879); force (346, -85, 76); work (1)
H9: at (-0.956, -1.872, 1.741); relaxed (-0.943, -1.864, 1.747); force (317, 664, -68); work (5)
H10: at (-1.028, 0.771, -0.554); relaxed (-1.022, 0.769, -0.563); force (204, -112, -113); work (1)
H11: at (-0.373, -0.278, -1.857); relaxed (-0.375, -0.263, -1.856); force (-7, 64, -33); work (0)
H12: at (1.910, 0.024, -0.860); relaxed (1.923, -0.006, -0.876); force (1183, -1010, -294); work (25)

Sum of the work: 144 meV. Energy above the relaxed shape: 145 meV